# Bond strengths of C=CC1CCCC(C)N1, computed (isolated molecules, 298.15 K, ±0.02 eV)

bond	radicals formed	bond dissociation enthalpy (eV)
C-H	[CH]=CC1CCCC(C)N1 + [H]	4.816
C-H	C=[C]C1CCCC(C)N1 + [H]	4.738
C-H	[CH2]C1CCCC(C=C)N1 + [H]	4.432
C-H	C=CC1[CH]CCC(C)N1 + [H]	4.372
C-H	C=CC1CC[CH]C(C)N1 + [H]	4.369
C-H	C=CC1C[CH]CC(C)N1 + [H]	4.292
N-H	C=CC1CCCC(C)[N]1 + [H]	4.167
C-C	[CH]=C + CC1CCC[CH]N1	4.081
C-H	C=CC1CCC[C](C)N1 + [H]	3.959
C-C	C=CC1CCC[CH]N1 + [CH3]	3.637
C-H	C=C[C]1CCCC(C)N1 + [H]	3.380